Computed conformers (isolated molecules, atoms numbered as in the SMILES, hydrogens last, ±0.1 kcal/mol):

**NC[C@@H]1C=C1S**

conformer: shape | energy above the lowest (kcal/mol)
- 1: H7-N1-C2-C3 -59°; N1-C2-C3-C4 29°; C4-C5-S6-H13 178° | 0.00
- 2: H7-N1-C2-C3 60°; N1-C2-C3-C4 31°; C4-C5-S6-H13 0° | 0.08
- 3: H7-N1-C2-C3 59°; N1-C2-C3-C4 147°; C4-C5-S6-H13 -1° | 0.49
- 4: H7-N1-C2-C3 -177°; N1-C2-C3-C4 -90°; C4-C5-S6-H13 179° | 0.62
- 5: H7-N1-C2-C3 -178°; N1-C2-C3-C4 -88°; C4-C5-S6-H13 -1° | 0.69

**Nc1ccc([C@@H]2C=C2C2CCC2)cc1**

- 1: H15-N1-C2-C3 28°; C4-C5-C6-C7 -156°; C7-C8-C9-C10 133° | 0.00
- 2: H15-N1-C2-C3 156°; C4-C5-C6-C7 23°; C7-C8-C9-C10 133° | 0.05
- 3: H15-N1-C2-C3 -27°; C4-C5-C6-C7 20°; C7-C8-C9-C10 -8° | 0.64
- 4: H15-N1-C2-C3 28°; C4-C5-C6-C7 17°; C7-C8-C9-C10 -8° | 0.68
- 5: H15-N1-C2-C3 -28°; C4-C5-C6-C7 25°; C7-C8-C9-C10 110° | 0.69

**Nc1ccc([C@@H]2C=C2S)cc1**

- 1: H12-N1-C2-C3 27°; C4-C5-C6-C7 -150°; C7-C8-S9-H18 -178° | 0.00
- 2: H12-N1-C2-C3 157°; C4-C5-C6-C7 31°; C7-C8-S9-H18 -178° | 0.02
- 3: H12-N1-C2-C3 -155°; C4-C5-C6-C7 -151°; C7-C8-S9-H18 1° | 0.44

**Nc1ccc([C@@H]2C=C2c2cccs2)cc1**

- 1: H16-N1-C2-C3 28°; C4-C5-C6-C7 -146°; C7-C8-C9-C10 -173° | 0.00
- 2: H16-N1-C2-C3 -28°; C4-C5-C6-C7 -148°; C7-C8-C9-C10 -175° | 0.02
- 3: H16-N1-C2-C3 -28°; C4-C5-C6-C7 -150°; C7-C8-C9-C10 7° | 0.77
- 4: H16-N1-C2-C3 27°; C4-C5-C6-C7 -149°; C7-C8-C9-C10 6° | 0.79

**O=C(O)C1=CC1**

- 1: O1-C2-O3-H7 0°; O1-C2-C4-C5 -179° | 0.00
- 2: O1-C2-O3-H7 0°; O1-C2-C4-C5 -1° | 0.17
- 3: O1-C2-O3-H7 -180°; O1-C2-C4-C5 1° | 3.20
- 4: O1-C2-O3-H7 180°; O1-C2-C4-C5 180° | 3.55

**O=C(O)C1=C[C@@H]1c1ccco1**

- 1: O1-C2-O3-H12 0°; O1-C2-C4-C5 173°; C5-C6-C7-C8 148° | 0.00
- 2: O1-C2-O3-H12 1°; O1-C2-C4-C5 -6°; C5-C6-C7-C8 -35° | 0.31
- 3: O1-C2-O3-H12 0°; O1-C2-C4-C5 162°; C5-C6-C7-C8 -74° | 0.63
- 4: O1-C2-O3-H12 175°; O1-C2-C4-C5 -66°; C5-C6-C7-C8 125° | 1.77
- 5: O1-C2-O3-H12 -178°; O1-C2-C4-C5 -177°; C5-C6-C7-C8 149° | 3.60